**Heats of reaction, calculated (isolated molecules, 298.15 K, machine-learned potential, ±3 kJ/mol)**

reaction: type, reaction enthalpy (kJ/mol), Gibbs energy of reaction (kJ/mol), log10 K
COCOC(=O)CCl + chlorine (ClCl) ⇌ COC(Cl)OC(=O)CCl + hydrogen chloride (Cl): chlorination of a saturated carbon, -128, -126, 22.1
COCOC(=O)CCl + chlorine (ClCl) ⇌ COCOC(=O)C(Cl)Cl + hydrogen chloride (Cl): chlorination of a saturated carbon, -100, -97, 17.0
COCOC(=O)CCl + methane (C) ⇌ chloroethane (CCCl) + COCOC=O: exchange of groups with methane, 20, 11, -1.9
COCOC(=O)CCl + water (O) ⇌ COCO + O=C(O)CCl: hydrolysis of the C(=O)-O bond, 6, 0, 0.0
CCC1CC(F)CCC1=O + chlorine (ClCl) ⇌ CCC1CC(F)C(Cl)CC1=O + hydrogen chloride (Cl): chlorination of a saturated carbon, -122, -119, 20.8
CCC1CC(F)CCC1=O + methanol (CO) ⇌ CCC1CC(F)CCC1(O)OC: addition of methanol to the carbonyl group, -38, 17, -3.0
CCC1CC(F)CCC1=O + water (O) ⇌ CCC1CC(F)CCC1(O)O: hydration of the carbonyl group, -27, 22, -3.8
CCC1CC(F)CCC1=O + methane (C) ⇌ ethane (CC) + CC1CC(F)CCC1=O: exchange of groups with methane, 10, 6, -1.0